## Conformers (calculated, isolated molecules, atoms numbered as in the SMILES, hydrogens last, machine-learned potential, ±0.1 kcal/mol)

### CNc1cnc(F)o1

| conformer | shape | ΔE (kcal/mol) |
| --- | --- | --- |
| 1 | C1-N2-C3-C4 -9° | 0.00 |
| 2 | C1-N2-C3-C4 122° | 1.02 |

13
CNc1cnc(F)o1 conformer 1, 0.00 kcal/mol
C -0.1585 -2.0008 0.3646
N 0.6230 -0.8274 0.7159
C 0.2259 0.3276 0.0845
C -0.6308 0.6380 -0.9142
N -0.5164 2.0141 -1.2012
C 0.3606 2.3991 -0.3684
F 0.8214 3.6049 -0.1915
O 0.8868 1.4770 0.4565
H -1.2271 -1.8782 0.5644
H -0.0265 -2.2079 -0.6957
H 0.2147 -2.8507 0.9273
H 0.7348 -0.6988 1.7102
H -1.3079 0.0032 -1.4523

13
CNc1cnc(F)o1 conformer 2, 1.02 kcal/mol
C 0.6804 -1.0465 -1.6118
N -0.4216 -1.0041 -0.6508
C -0.3785 0.0159 0.2752
C -1.1800 1.0385 0.6447
N -0.6376 1.6715 1.7775
C 0.4297 1.0090 1.9748
F 1.3343 1.2168 2.8891
O 0.6951 -0.0110 1.1485
H 0.7479 -0.1416 -2.2209
H 1.6134 -1.1758 -1.0709
H 0.5425 -1.9073 -2.2598
H -1.3256 -1.0323 -1.0950
H -2.1002 1.3670 0.1993

### COc1ccc(C2CC2)nn1

| conformer | shape | ΔE (kcal/mol) |
| --- | --- | --- |
| 1 | C1-O2-C3-C4 180°; C5-C6-C7-C8 -145° | 0.00 |
| 2 | C1-O2-C3-C4 -180°; C5-C6-C7-C8 -35° | 1.00 |

### C#CCC(C)(C)C(=O)OC

| conformer | shape | ΔE (kcal/mol) |
| --- | --- | --- |
| 1 | C2-C3-C4-C5 -61°; C3-C4-C7-O8 -1°; C4-C7-O9-C10 180° | 0.00 |
| 2 | C2-C3-C4-C5 64°; C3-C4-C7-O8 133°; C4-C7-O9-C10 180° | 0.11 |
| 3 | C2-C3-C4-C5 -61°; C3-C4-C7-O8 -178°; C4-C7-O9-C10 -180° | 0.89 |

### CS(=O)(=O)[C@@]1(C(=O)Nc2cnnnc2)CCOC1

| conformer | shape | ΔE (kcal/mol) |
| --- | --- | --- |
| 1 | C1-S2-C5-C6 176°; S2-C5-C6-O7 141°; C5-C6-N8-C9 -177°; C6-N8-C9-C10 3°; hydrogen bond N8-H···O4 1.89 Å | 0.00 |
| 2 | C1-S2-C5-C6 -53°; S2-C5-C6-O7 127°; C5-C6-N8-C9 179°; C6-N8-C9-C10 -171°; hydrogen bond N8-H···O4 1.97 Å | 0.30 |
| 3 | C1-S2-C5-C6 176°; S2-C5-C6-O7 -138°; C5-C6-N8-C9 179°; C6-N8-C9-C10 -4°; hydrogen bond N8-H···O4 1.95 Å | 0.51 |
| 4 | C1-S2-C5-C6 60°; S2-C5-C6-O7 -123°; C5-C6-N8-C9 180°; C6-N8-C9-C10 -12°; hydrogen bond N8-H···O3 2.00 Å | 0.52 |
| 5 | C1-S2-C5-C6 -58°; S2-C5-C6-O7 24°; C5-C6-N8-C9 -176°; C6-N8-C9-C10 -5°; hydrogen bond N8-H···O17 2.00 Å | 1.91 |

### CC(C)c1scc(O)c1CCO

| conformer | shape | ΔE (kcal/mol) |
| --- | --- | --- |
| 1 | C1-C2-C4-S5 35°; C6-C7-O8-H21 -148°; C7-C9-C10-C11 -77°; C9-C10-C11-O12 69°; C10-C11-O12-H26 -165°; hydrogen bond O8-H···O12 1.84 Å | 0.00 |
| 2 | C1-C2-C4-S5 38°; C6-C7-O8-H21 -148°; C7-C9-C10-C11 -79°; C9-C10-C11-O12 57°; C10-C11-O12-H26 -91°; hydrogen bond O8-H···O12 1.96 Å | 0.43 |
| 3 | C1-C2-C4-S5 -125°; C6-C7-O8-H21 146°; C7-C9-C10-C11 77°; C9-C10-C11-O12 -69°; C10-C11-O12-H26 162°; hydrogen bond O8-H···O12 1.83 Å | 1.13 |
| 4 | C1-C2-C4-S5 -26°; C6-C7-O8-H21 -148°; C7-C9-C10-C11 -68°; C9-C10-C11-O12 73°; C10-C11-O12-H26 84°; hydrogen bond O8-H···O12 1.81 Å | 1.15 |

### O=C(Nc1cncc(Cc2ccccn2)c1)c1ccncn1

| conformer | shape | ΔE (kcal/mol) |
| --- | --- | --- |
| 1 | O1-C2-N3-C4 0°; C2-N3-C4-C5 -176°; C7-C8-C9-C10 87°; C8-C9-C10-C11 88°; O1-C2-C17-C18 0°; hydrogen bond N3-H···N22 2.12 Å | 0.00 |
| 2 | O1-C2-N3-C4 -2°; C2-N3-C4-C5 -174°; C7-C8-C9-C10 87°; C8-C9-C10-C11 87°; O1-C2-C17-C18 0°; hydrogen bond N3-H···N22 2.13 Å | 0.01 |
| 3 | O1-C2-N3-C4 -1°; C2-N3-C4-C5 180°; C7-C8-C9-C10 115°; C8-C9-C10-C11 -89°; O1-C2-C17-C18 0°; hydrogen bond N3-H···N22 2.13 Å | 0.12 |
| 4 | O1-C2-N3-C4 1°; C2-N3-C4-C5 174°; C7-C8-C9-C10 -125°; C8-C9-C10-C11 86°; O1-C2-C17-C18 0°; hydrogen bond N3-H···N22 2.13 Å | 0.15 |
| 5 | O1-C2-N3-C4 -2°; C2-N3-C4-C5 3°; C7-C8-C9-C10 -119°; C8-C9-C10-C11 95°; O1-C2-C17-C18 1°; hydrogen bond N3-H···N22 2.12 Å | 0.34 |